## Conformers (calculated, gas phase, atoms numbered as in the SMILES, hydrogens last, ±0.004 eV)

### C[Si](C)(C)/C=C\C=C\c1ccc(F)cc1

| conformer | shape | ΔE (eV) |
| --- | --- | --- |
| 1 | C1-Si2-C5-C6 -59°; C5-C6-C7-C8 179°; C7-C8-C9-C10 179° | 0.000 |
| 2 | C1-Si2-C5-C6 11°; C5-C6-C7-C8 -179°; C7-C8-C9-C10 -175° | 0.020 |
| 3 | C1-Si2-C5-C6 28°; C5-C6-C7-C8 180°; C7-C8-C9-C10 170° | 0.021 |

### CO[SiH2]c1ccc(C)cc1

| conformer | shape | ΔE (eV) |
| --- | --- | --- |
| 1 | C1-O2-Si3-C4 -58°; O2-Si3-C4-C5 -53° | 0.000 |
| 2 | C1-O2-Si3-C4 -175°; O2-Si3-C4-C5 -154° | 0.031 |

### O=CC1CCN(Cc2ccccc2)CC1

| conformer | shape | ΔE (eV) |
| --- | --- | --- |
| 1 | O1-C2-C3-C4 -124°; C5-N6-C7-C8 66°; N6-C7-C8-C9 54°; C2 on C3 equatorial; C7 on N6 equatorial | 0.000 |
| 2 | O1-C2-C3-C4 133°; C5-N6-C7-C8 67°; N6-C7-C8-C9 50°; C2 on C3 axial; C7 on N6 equatorial | 0.016 |
| 3 | O1-C2-C3-C4 -133°; C5-N6-C7-C8 -171°; N6-C7-C8-C9 56°; C2 on C3 axial; C7 on N6 equatorial | 0.024 |
| 4 | O1-C2-C3-C4 1°; C5-N6-C7-C8 -64°; N6-C7-C8-C9 89°; C2 on C3 equatorial; C7 on N6 equatorial | 0.049 |
| 5 | O1-C2-C3-C4 11°; C5-N6-C7-C8 65°; N6-C7-C8-C9 92°; C2 on C3 axial; C7 on N6 equatorial | 0.077 |

### CC(=O)N[C@@H]1C[C@@H](C)[C@@H]1C

| conformer | shape | ΔE (eV) |
| --- | --- | --- |
| 1 | C1-C2-N4-C5 -176°; C2-N4-C5-C6 -179° | 0.000 |
| 2 | C1-C2-N4-C5 -180°; C2-N4-C5-C6 -178° | 0.000 |
| 3 | C1-C2-N4-C5 9°; C2-N4-C5-C6 -178° | 0.078 |
| 4 | C1-C2-N4-C5 179°; C2-N4-C5-C6 42° | 0.091 |
| 5 | C1-C2-N4-C5 12°; C2-N4-C5-C6 -172° | 0.102 |

### CC(=O)N[C@@H]1C[C@H](C)[C@@H]1C

| conformer | shape | ΔE (eV) |
| --- | --- | --- |
| 1 | C1-C2-N4-C5 -178°; C2-N4-C5-C6 -178° | 0.000 |
| 2 | C1-C2-N4-C5 -176°; C2-N4-C5-C6 -179° | 0.001 |
| 3 | C1-C2-N4-C5 177°; C2-N4-C5-C6 -172° | 0.077 |
| 4 | C1-C2-N4-C5 9°; C2-N4-C5-C6 -177° | 0.078 |

### CC(=O)N[C@@H]1C[C@H](C)[C@H]1C

| conformer | shape | ΔE (eV) |
| --- | --- | --- |
| 1 | C1-C2-N4-C5 180°; C2-N4-C5-C6 -157° | 0.000 |
| 2 | C1-C2-N4-C5 177°; C2-N4-C5-C6 -123° | 0.005 |
| 3 | C1-C2-N4-C5 178°; C2-N4-C5-C6 55° | 0.036 |
| 4 | C1-C2-N4-C5 10°; C2-N4-C5-C6 -158° | 0.081 |